Calculated bonds broken and formed (isolated molecules, 298.15 K, bond dissociation enthalpies in kcal/mol, from a machine-learned potential, ±0.5 kcal/mol)

COCC1CCC=C1O + chloromethane, CCl -> CC1CCC=C1O + COCCl; broken C-C in COCC1CCC=C1O 75.3, C-Cl in chloromethane, CCl 83.6; formed C-C in CC1CCC=C1O 75.6, C-Cl in COCCl 83.4; ΔH 158.9 - 159.0 = -0.1 kcal/mol

NC(C=O)C(=O)NCF + hydrogen, [H][H] -> CNC(=O)C(N)C=O + hydrogen fluoride, F; broken C-F in NC(C=O)C(=O)NCF 108.4, H-H in hydrogen, [H][H] 104.1; formed C-H in CNC(=O)C(N)C=O 93.4, F-H in hydrogen fluoride, F 136.3; ΔH 212.5 - 229.7 = -17.2 kcal/mol